Calculated bond dissociation enthalpy by substituent (isolated molecules, 298.15 K, machine-learned potential, ±0.02 eV):

substituent: molecule, product, bond dissociation enthalpy (eV)
bromo: O=C(CCO)Nc1cccc(Br)c1, [NH]C(=O)CCO + Brc1c[c]ccc1, 4.806
chloro: O=C(CCO)Nc1cccc(Cl)c1, [NH]C(=O)CCO + Clc1c[c]ccc1, 4.807
H: O=C(CCO)Nc1ccccc1, [NH]C(=O)CCO + [c]1ccccc1, 4.808
cyclopropyl: O=C(CCO)Nc1cccc(C2CC2)c1, [NH]C(=O)CCO + [c]1cccc(C2CC2)c1, 4.812
methyl: Cc1cccc(NC(=O)CCO)c1, Cc1c[c]ccc1 + [NH]C(=O)CCO, 4.815
carboxy: O=C(CCO)Nc1cccc(C(=O)O)c1, [NH]C(=O)CCO + O=C(O)c1c[c]ccc1, 4.816
ethynyl: C#Cc1cccc(NC(=O)CCO)c1, C#Cc1c[c]ccc1 + [NH]C(=O)CCO, 4.816
ethyl: CCc1cccc(NC(=O)CCO)c1, CCc1c[c]ccc1 + [NH]C(=O)CCO, 4.818
fluoro: O=C(CCO)Nc1cccc(F)c1, [NH]C(=O)CCO + Fc1c[c]ccc1, 4.820
phenyl: O=C(CCO)Nc1cccc(-c2ccccc2)c1, [NH]C(=O)CCO + [c]1cccc(-c2ccccc2)c1, 4.821
acetoxy: CC(=O)Oc1cccc(NC(=O)CCO)c1, CC(=O)Oc1c[c]ccc1 + [NH]C(=O)CCO, 4.822
vinyl: C=Cc1cccc(NC(=O)CCO)c1, C=Cc1c[c]ccc1 + [NH]C(=O)CCO, 4.823
isopropyl: CC(C)c1cccc(NC(=O)CCO)c1, CC(C)c1c[c]ccc1 + [NH]C(=O)CCO, 4.823
hydroxymethyl: O=C(CCO)Nc1cccc(CO)c1, [NH]C(=O)CCO + OCc1c[c]ccc1, 4.823
mercapto: O=C(CCO)Nc1cccc(S)c1, [NH]C(=O)CCO + Sc1c[c]ccc1, 4.824
tert-butyl: CC(C)(C)c1cccc(NC(=O)CCO)c1, CC(C)(C)c1c[c]ccc1 + [NH]C(=O)CCO, 4.824
cyano: N#Cc1cccc(NC(=O)CCO)c1, N#Cc1c[c]ccc1 + [NH]C(=O)CCO, 4.827
trifluoromethyl: O=C(CCO)Nc1cccc(C(F)(F)F)c1, [NH]C(=O)CCO + FC(F)(F)c1c[c]ccc1, 4.828
formyl: O=Cc1cccc(NC(=O)CCO)c1, O=Cc1c[c]ccc1 + [NH]C(=O)CCO, 4.835
aminomethyl: NCc1cccc(NC(=O)CCO)c1, NCc1c[c]ccc1 + [NH]C(=O)CCO, 4.836
methylsulfonyl: CS(=O)(=O)c1cccc(NC(=O)CCO)c1, CS(=O)(=O)c1c[c]ccc1 + [NH]C(=O)CCO, 4.837
methoxycarbonyl: COC(=O)c1cccc(NC(=O)CCO)c1, COC(=O)c1c[c]ccc1 + [NH]C(=O)CCO, 4.837
methylthio: CSc1cccc(NC(=O)CCO)c1, CSc1c[c]ccc1 + [NH]C(=O)CCO, 4.837
nitro: O=C(CCO)Nc1cccc([N+](=O)[O-])c1, [NH]C(=O)CCO + O=[N+]([O-])c1c[c]ccc1, 4.838
amino: Nc1cccc(NC(=O)CCO)c1, Nc1c[c]ccc1 + [NH]C(=O)CCO, 4.839
acetyl: CC(=O)c1cccc(NC(=O)CCO)c1, CC(=O)c1c[c]ccc1 + [NH]C(=O)CCO, 4.839
methoxy: COc1cccc(NC(=O)CCO)c1, COc1c[c]ccc1 + [NH]C(=O)CCO, 4.840
dimethylamino: CN(C)c1cccc(NC(=O)CCO)c1, CN(C)c1c[c]ccc1 + [NH]C(=O)CCO, 4.842
hydroxy: O=C(CCO)Nc1cccc(O)c1, [NH]C(=O)CCO + Oc1c[c]ccc1, 4.847
carbamoyl: NC(=O)c1cccc(NC(=O)CCO)c1, NC(=O)c1c[c]ccc1 + [NH]C(=O)CCO, 4.850
acetamido: CC(=O)Nc1cccc(NC(=O)CCO)c1, CC(=O)Nc1c[c]ccc1 + [NH]C(=O)CCO, 4.861

vinyl: C=CCN(C)C(=O)CC#N, [CH2]C=C + C[N]C(=O)CC#N, 3.322
ethynyl: C#CCN(C)C(=O)CC#N, C#C[CH2] + C[N]C(=O)CC#N, 3.350
4-methylphenyl: Cc1ccc(CN(C)C(=O)CC#N)cc1, [CH2]c1ccc(C)cc1 + C[N]C(=O)CC#N, 3.428
phenyl: CN(Cc1ccccc1)C(=O)CC#N, C[N]C(=O)CC#N + [CH2]c1ccccc1, 3.429
cyano: CN(CC#N)C(=O)CC#N, C[N]C(=O)CC#N + [CH2]C#N, 3.448
formyl: CN(CC=O)C(=O)CC#N, C[N]C(=O)CC#N + [CH2]C=O, 3.600
methylthio: CSCN(C)C(=O)CC#N, [CH2]SC + C[N]C(=O)CC#N, 3.657
acetyl: CC(=O)CN(C)C(=O)CC#N, [CH2]C(C)=O + C[N]C(=O)CC#N, 3.700
mercapto: CN(CS)C(=O)CC#N, C[N]C(=O)CC#N + [CH2]S, 3.704
dimethylamino: CN(C)CN(C)C(=O)CC#N, [CH2]N(C)C + C[N]C(=O)CC#N, 3.708
carboxy: CN(CC(=O)O)C(=O)CC#N, C[N]C(=O)CC#N + [CH2]C(=O)O, 3.732
methoxycarbonyl: COC(=O)CN(C)C(=O)CC#N, [CH2]C(=O)OC + C[N]C(=O)CC#N, 3.750
amino: CN(CN)C(=O)CC#N, C[N]C(=O)CC#N + [CH2]N, 3.773
cyclopropyl: CN(CC1CC1)C(=O)CC#N, C[N]C(=O)CC#N + [CH2]C1CC1, 3.837
carbamoyl: CN(CC(N)=O)C(=O)CC#N, C[N]C(=O)CC#N + [CH2]C(N)=O, 3.844
chloro: CN(CCl)C(=O)CC#N, C[N]C(=O)CC#N + [CH2]Cl, 3.868
H: CN(C)C(=O)CC#N, [CH3] + C[N]C(=O)CC#N, 3.882
trifluoromethyl: CN(CC(F)(F)F)C(=O)CC#N, C[N]C(=O)CC#N + [CH2]C(F)(F)F, 3.917
methyl: CCN(C)C(=O)CC#N, [CH2]C + C[N]C(=O)CC#N, 3.925
nitro: CN(C[N+](=O)[O-])C(=O)CC#N, C[N]C(=O)CC#N + [CH2][N+](=O)[O-], 3.943
methoxy: COCN(C)C(=O)CC#N, [CH2]OC + C[N]C(=O)CC#N, 3.944
tert-butyl: CN(CC(C)(C)C)C(=O)CC#N, C[N]C(=O)CC#N + [CH2]C(C)(C)C, 3.954
ethyl: CCCN(C)C(=O)CC#N, [CH2]CC + C[N]C(=O)CC#N, 3.958
bromo: CN(CBr)C(=O)CC#N, C[N]C(=O)CC#N + [CH2]Br, 3.971
isopropyl: CC(C)CN(C)C(=O)CC#N, [CH2]C(C)C + C[N]C(=O)CC#N, 3.982
aminomethyl: CN(CCN)C(=O)CC#N, C[N]C(=O)CC#N + [CH2]CN, 3.998
hydroxymethyl: CN(CCO)C(=O)CC#N, C[N]C(=O)CC#N + [CH2]CO, 4.000
hydroxy: CN(CO)C(=O)CC#N, C[N]C(=O)CC#N + [CH2]O, 4.030
methylsulfonyl: CN(CS(C)(=O)=O)C(=O)CC#N, C[N]C(=O)CC#N + [CH2]S(C)(=O)=O, 4.046
benzyl: CN(CCc1ccccc1)C(=O)CC#N, C[N]C(=O)CC#N + [CH2]Cc1ccccc1, 4.055
acetoxy: CC(=O)OCN(C)C(=O)CC#N, [CH2]OC(C)=O + C[N]C(=O)CC#N, 4.073
fluoro: CN(CF)C(=O)CC#N, C[N]C(=O)CC#N + [CH2]F, 4.153